Electron affinities of radicals (calculated, isolated molecules, 298.15 K, machine-learned potential, ±2 kJ/mol)

radical	anion	electron affinity (kJ/mol)
COC(=O)[C]1CCC(S(C)(=O)=O)CC1	COC(=O)[C-]1CCC(S(C)(=O)=O)CC1	177.5
COC(=O)C1CC[C](S(C)(=O)=O)CC1	COC(=O)C1CC[C-](S(C)(=O)=O)CC1	191.6
[CH2]S(=O)(=O)C1CCC(C(=O)OC)CC1	[CH2-]S(=O)(=O)C1CCC(C(=O)OC)CC1	229.8